## Enthalpies of homolysis of CC(=O)Nc1cccc(C(=O)OCS)c1 (computed, isolated molecules, 298.15 K, machine-learned potential, ±3 kJ/mol)

bond	radicals formed	enthalpy of homolysis (kJ/mol)
C-H	CC(=O)Nc1cc[c]c(C(=O)OCS)c1 + [H]	479.3
C-H	CC(=O)Nc1[c]c(C(=O)OCS)ccc1 + [H]	478.4
C-H	CC(=O)Nc1[c]ccc(C(=O)OCS)c1 + [H]	474.5
C-H	CC(=O)Nc1c[c]cc(C(=O)OCS)c1 + [H]	472.6
C-N	CC([NH])=O + O=C(OCS)c1c[c]ccc1	461.4
C-C	CC(=O)Nc1c[c]ccc1 + O=[C]OCS	455.2
C-O	CC(=O)Nc1cccc([C]=O)c1 + [O]CS	418.4
C-H	[CH2]C(=O)Nc1cccc(C(=O)OCS)c1 + [H]	411.2
N-H	CC(=O)[N]c1cccc(C(=O)OCS)c1 + [H]	408.4
C-H	CC(=O)Nc1cccc(C(=O)O[CH]S)c1 + [H]	406.0
C-C	[CH3] + O=[C]Nc1cccc(C(=O)OCS)c1	369.4
S-H	CC(=O)Nc1cccc(C(=O)OC[S])c1 + [H]	367.4
C-N	C[C]=O + [NH]c1cccc(C(=O)OCS)c1	351.6
C-O	CC(=O)Nc1cccc(C([O])=O)c1 + [CH2]S	348.9
C-S	[CH2]OC(=O)c1cccc(NC(C)=O)c1 + [SH]	310.9